Bond lengths and angles (computed, gas phase, atoms numbered as in the SMILES, hydrogens last)

**c1cc2ccc(/N=N\c3nnns3)nc2cn1**

bond: length (Å)
- C1:C2: 1.370
- C2:C3: 1.411
- C3:C4: 1.417
- C4:C5: 1.365
- C5:C6: 1.414
- C6-N7: 1.437
- N7=N8: 1.243
- N8-C9: 1.422
- C9:N10: 1.308
- N10:N11: 1.356
- N11:N12: 1.274
- N12:S13: 1.687
- C6:N14: 1.304
- N14:C15: 1.360
- C15:C16: 1.418
- C16:N17: 1.311
- N17:C1: 1.361
- C15:C3: 1.410
- S13:C9: 1.694

angle: value (degrees)
- C2-C1-N17: 124.0
- C1-C2-C3: 119.0
- C2-C3-C4: 124.5
- C2-C3-C15: 117.5
- C4-C3-C15: 117.9
- C3-C4-C5: 118.9
- C4-C5-C6: 117.9
- C5-C6-N7: 116.5
- C5-C6-N14: 125.6
- N7-C6-N14: 117.7
- C6-N7-N8: 120.2
- N7-N8-C9: 120.4
- N8-C9-N10: 122.5
- N8-C9-S13: 123.8

**CC(C)(C)c1cccc2c1C[C@@](/C=N\O)(S(N)(=O)=O)S2**

bond: length (Å)
- C1-C2: 1.534
- C2-C3: 1.531
- C2-C4: 1.535
- C2-C5: 1.531
- C5:C6: 1.401
- C6:C7: 1.390
- C7:C8: 1.386
- C8:C9: 1.386
- C9:C10: 1.395
- C10-C11: 1.508
- C11-C12: 1.542
- C12-C13: 1.505
- C13=N14: 1.275
- N14-O15: 1.402
- C12-S16: 1.832
- S16-N17: 1.625
- S16=O18: 1.424
- S16=O19: 1.428
- C12-S20: 1.816
- C10:C5: 1.404
- S20-C9: 1.763

angle: value (degrees)
- C1-C2-C3: 106.6
- C1-C2-C4: 110.6
- C1-C2-C5: 111.2
- C3-C2-C4: 107.1
- C3-C2-C5: 111.8
- C4-C2-C5: 109.4
- C2-C5-C6: 120.4
- C2-C5-C10: 122.8
- C6-C5-C10: 116.8
- C5-C6-C7: 122.5
- C6-C7-C8: 120.5
- C7-C8-C9: 117.5
- C8-C9-C10: 122.8
- C8-C9-S20: 122.7

**NNc1nc2ccc(C=O)c(CCCN3CC[C@@H](N)OC3)c2s1**

bond: length (Å)
- N1-N2: 1.400
- N2-C3: 1.362
- C3:N4: 1.296
- N4:C5: 1.379
- C5:C6: 1.395
- C6:C7: 1.381
- C7:C8: 1.406
- C8-C9: 1.472
- C9=O10: 1.214
- C8:C11: 1.407
- C11-C12: 1.502
- C12-C13: 1.529
- C13-C14: 1.522
- C14-N15: 1.461
- N15-C16: 1.461
- C16-C17: 1.530
- C17-C18: 1.519
- C18-N19: 1.428
- C18-O20: 1.431
- O20-C21: 1.426
- C11:C22: 1.391
- C22:S23: 1.745
- S23:C3: 1.755
- C22:C5: 1.410
- C21-N15: 1.439

angle: value (degrees)
- N1-N2-C3: 121.7
- N2-C3-N4: 123.3
- N2-C3-S23: 119.3
- N4-C3-S23: 117.3
- C3-N4-C5: 109.7
- N4-C5-C6: 125.0
- N4-C5-C22: 115.8
- C6-C5-C22: 119.1
- C5-C6-C7: 118.0
- C6-C7-C8: 122.5
- C7-C8-C9: 115.6
- C7-C8-C11: 120.8
- C9-C8-C11: 123.6
- C8-C9-O10: 126.8

**C=C(C)NC(=O)Nc1ccc(OC)cc1**

bond: length (Å)
- C1=C2: 1.340
- C2-C3: 1.499
- C2-N4: 1.398
- N4-C5: 1.391
- C5=O6: 1.217
- C5-N7: 1.362
- N7-C8: 1.408
- C8:C9: 1.389
- C9:C10: 1.396
- C10:C11: 1.389
- C11-O12: 1.363
- O12-C13: 1.413
- C11:C14: 1.395
- C14:C15: 1.381
- C15:C8: 1.399

angle: value (degrees)
- C1-C2-C3: 122.2
- C1-C2-N4: 125.2
- C3-C2-N4: 112.5
- C2-N4-C5: 132.0
- N4-C5-O6: 119.7
- N4-C5-N7: 114.9
- O6-C5-N7: 125.3
- C5-N7-C8: 127.3
- N7-C8-C9: 124.1
- N7-C8-C15: 116.9
- C9-C8-C15: 119.1
- C8-C9-C10: 120.0
- C9-C10-C11: 120.6
- C10-C11-O12: 124.8